**Bond lengths and angles, computed (isolated molecules, atoms numbered as in the SMILES, hydrogens last)**

Nc1ccc([C@@H]2CC[C@@H](C(F)(F)F)C2=O)cc1

| bond | length (Å) |
| --- | --- |
| N1-C2 | 1.397 |
| C2:C3 | 1.397 |
| C3:C4 | 1.385 |
| C4:C5 | 1.397 |
| C5-C6 | 1.503 |
| C6-C7 | 1.527 |
| C7-C8 | 1.531 |
| C8-C9 | 1.529 |
| C9-C10 | 1.506 |
| C10-F11 | 1.341 |
| C10-F12 | 1.342 |
| C10-F13 | 1.330 |
| C9-C14 | 1.540 |
| C14=O15 | 1.201 |
| C5:C16 | 1.392 |
| C16:C17 | 1.391 |
| C17:C2 | 1.393 |
| C14-C6 | 1.531 |
| N1-H18 | 1.006 |
| N1-H19 | 1.006 |
| C3-H20 | 1.082 |
| C4-H21 | 1.081 |
| C6-H22 | 1.099 |
| C7-H23 | 1.092 |
| C7-H24 | 1.088 |
| C8-H25 | 1.091 |
| C8-H26 | 1.086 |
| C9-H27 | 1.092 |
| C16-H28 | 1.081 |
| C17-H29 | 1.082 |

| angle | value (degrees) |
| --- | --- |
| N1-C2-C3 | 120.6 |
| N1-C2-C17 | 120.9 |
| C3-C2-C17 | 118.5 |
| C2-C3-C4 | 120.6 |
| C3-C4-C5 | 121.2 |
| C4-C5-C6 | 119.9 |
| C4-C5-C16 | 117.9 |
| C6-C5-C16 | 122.2 |
| C5-C6-C7 | 118.4 |
| C5-C6-C14 | 114.8 |
| C7-C6-C14 | 102.9 |
| C6-C7-C8 | 103.7 |
| C7-C8-C9 | 103.4 |
| C8-C9-C10 | 114.0 |

Nc1ccc([C@@H]2CC[C@H](C(F)(F)F)C2=O)cc1

| bond | length (Å) |
| --- | --- |
| N1-C2 | 1.397 |
| C2:C3 | 1.397 |
| C3:C4 | 1.385 |
| C4:C5 | 1.396 |
| C5-C6 | 1.500 |
| C6-C7 | 1.532 |
| C7-C8 | 1.534 |
| C8-C9 | 1.533 |
| C9-C10 | 1.510 |
| C10-F11 | 1.329 |
| C10-F12 | 1.346 |
| C10-F13 | 1.340 |
| C9-C14 | 1.542 |
| C14=O15 | 1.201 |
| C5:C16 | 1.391 |
| C16:C17 | 1.389 |
| C17:C2 | 1.394 |
| C14-C6 | 1.530 |
| N1-H18 | 1.006 |
| N1-H19 | 1.006 |
| C3-H20 | 1.083 |
| C4-H21 | 1.083 |
| C6-H22 | 1.097 |
| C7-H23 | 1.087 |
| C7-H24 | 1.090 |
| C8-H25 | 1.090 |
| C8-H26 | 1.087 |
| C9-H27 | 1.089 |
| C16-H28 | 1.083 |
| C17-H29 | 1.082 |

| angle | value (degrees) |
| --- | --- |
| N1-C2-C3 | 120.5 |
| N1-C2-C17 | 120.8 |
| C3-C2-C17 | 118.6 |
| C2-C3-C4 | 120.5 |
| C3-C4-C5 | 121.1 |
| C4-C5-C6 | 120.6 |
| C4-C5-C16 | 118.0 |
| C6-C5-C16 | 121.4 |
| C5-C6-C7 | 116.6 |
| C5-C6-C14 | 114.0 |
| C7-C6-C14 | 103.7 |
| C6-C7-C8 | 104.5 |
| C7-C8-C9 | 105.1 |
| C8-C9-C10 | 112.6 |

Nc1ccc([C@@H]2CC[C@@H](C(F)F)C2=O)cc1

| bond | length (Å) |
| --- | --- |
| N1-C2 | 1.397 |
| C2:C3 | 1.393 |
| C3:C4 | 1.390 |
| C4:C5 | 1.392 |
| C5-C6 | 1.503 |
| C6-C7 | 1.529 |
| C7-C8 | 1.533 |
| C8-C9 | 1.527 |
| C9-C10 | 1.504 |
| C10-F11 | 1.360 |
| C10-F12 | 1.362 |
| C9-C13 | 1.531 |
| C13=O14 | 1.204 |
| C5:C15 | 1.397 |
| C15:C16 | 1.385 |
| C16:C2 | 1.397 |
| C13-C6 | 1.529 |
| N1-H17 | 1.006 |
| N1-H18 | 1.006 |
| C3-H19 | 1.082 |
| C4-H20 | 1.081 |
| C6-H21 | 1.099 |
| C7-H22 | 1.092 |
| C7-H23 | 1.088 |
| C8-H24 | 1.090 |
| C8-H25 | 1.087 |
| C9-H26 | 1.093 |
| C10-H27 | 1.088 |
| C15-H28 | 1.081 |
| C16-H29 | 1.082 |

| angle | value (degrees) |
| --- | --- |
| N1-C2-C3 | 120.9 |
| N1-C2-C16 | 120.6 |
| C3-C2-C16 | 118.5 |
| C2-C3-C4 | 120.5 |
| C3-C4-C5 | 121.3 |
| C4-C5-C6 | 122.2 |
| C4-C5-C15 | 117.8 |
| C6-C5-C15 | 119.9 |
| C5-C6-C7 | 118.5 |
| C5-C6-C13 | 114.9 |
| C7-C6-C13 | 102.7 |
| C6-C7-C8 | 103.9 |
| C7-C8-C9 | 103.3 |
| C8-C9-C10 | 116.1 |

Nc1ccc([C@@H]2CC[C@H](C(F)F)C2=O)cc1

| bond | length (Å) |
| --- | --- |
| N1-C2 | 1.397 |
| C2:C3 | 1.397 |
| C3:C4 | 1.386 |
| C4:C5 | 1.396 |
| C5-C6 | 1.498 |
| C6-C7 | 1.534 |
| C7-C8 | 1.535 |
| C8-C9 | 1.532 |
| C9-C10 | 1.508 |
| C10-F11 | 1.365 |
| C10-F12 | 1.358 |
| C9-C13 | 1.533 |
| C13=O14 | 1.204 |
| C5:C15 | 1.391 |
| C15:C16 | 1.389 |
| C16:C2 | 1.394 |
| C13-C6 | 1.525 |
| N1-H17 | 1.006 |
| N1-H18 | 1.006 |
| C3-H19 | 1.082 |
| C4-H20 | 1.083 |
| C6-H21 | 1.097 |
| C7-H22 | 1.090 |
| C7-H23 | 1.088 |
| C8-H24 | 1.090 |
| C8-H25 | 1.088 |
| C9-H26 | 1.090 |
| C10-H27 | 1.088 |
| C15-H28 | 1.083 |
| C16-H29 | 1.082 |

| angle | value (degrees) |
| --- | --- |
| N1-C2-C3 | 120.5 |
| N1-C2-C16 | 120.8 |
| C3-C2-C16 | 118.6 |
| C2-C3-C4 | 120.5 |
| C3-C4-C5 | 121.1 |
| C4-C5-C6 | 120.6 |
| C4-C5-C15 | 118.0 |
| C6-C5-C15 | 121.4 |
| C5-C6-C7 | 116.5 |
| C5-C6-C13 | 114.7 |
| C7-C6-C13 | 102.7 |
| C6-C7-C8 | 104.7 |
| C7-C8-C9 | 104.9 |
| C8-C9-C10 | 114.0 |

Nc1ccc([C@@H]2CC[C@H](C3CC3)C2=O)cc1

| bond | length (Å) |
| --- | --- |
| N1-C2 | 1.397 |
| C2:C3 | 1.398 |
| C3:C4 | 1.385 |
| C4:C5 | 1.398 |
| C5-C6 | 1.519 |
| C6-C7 | 1.527 |
| C7-C8 | 1.535 |
| C8-C9 | 1.534 |
| C9-C10 | 1.511 |
| C10-C11 | 1.504 |
| C11-C12 | 1.507 |
| C9-C13 | 1.530 |
| C13=O14 | 1.208 |
| C5:C15 | 1.392 |
| C15:C16 | 1.391 |
| C16:C2 | 1.393 |
| C13-C6 | 1.531 |
| C12-C10 | 1.500 |
| N1-H17 | 1.006 |
| N1-H18 | 1.006 |
| C3-H19 | 1.083 |
| C4-H20 | 1.082 |
| C6-H21 | 1.090 |
| C7-H22 | 1.091 |
| C7-H23 | 1.088 |
| C8-H24 | 1.091 |
| C8-H25 | 1.089 |
| C9-H26 | 1.096 |
| C10-H27 | 1.083 |
| C11-H28 | 1.079 |
| C11-H29 | 1.082 |
| C12-H30 | 1.079 |
| C12-H31 | 1.078 |
| C15-H32 | 1.081 |
| C16-H33 | 1.083 |

| angle | value (degrees) |
| --- | --- |
| N1-C2-C3 | 120.6 |
| N1-C2-C16 | 120.9 |
| C3-C2-C16 | 118.4 |
| C2-C3-C4 | 120.5 |
| C3-C4-C5 | 121.4 |
| C4-C5-C6 | 118.6 |
| C4-C5-C15 | 117.7 |
| C6-C5-C15 | 123.7 |
| C5-C6-C7 | 115.8 |
| C5-C6-C13 | 107.7 |
| C7-C6-C13 | 102.4 |
| C6-C7-C8 | 104.5 |
| C7-C8-C9 | 105.1 |
| C8-C9-C10 | 113.1 |

Nc1ccc([C@@H]2CC[C@@H](C=O)C2=O)cc1

| bond | length (Å) |
| --- | --- |
| N1-C2 | 1.396 |
| C2:C3 | 1.398 |
| C3:C4 | 1.385 |
| C4:C5 | 1.398 |
| C5-C6 | 1.520 |
| C6-C7 | 1.528 |
| C7-C8 | 1.537 |
| C8-C9 | 1.522 |
| C9-C10 | 1.516 |
| C10=O11 | 1.205 |
| C9-C12 | 1.535 |
| C12=O13 | 1.205 |
| C5:C14 | 1.392 |
| C14:C15 | 1.391 |
| C15:C2 | 1.393 |
| C12-C6 | 1.528 |
| N1-H16 | 1.006 |
| N1-H17 | 1.006 |
| C3-H18 | 1.082 |
| C4-H19 | 1.082 |
| C6-H20 | 1.090 |
| C7-H21 | 1.087 |
| C7-H22 | 1.091 |
| C8-H23 | 1.089 |
| C8-H24 | 1.087 |
| C9-H25 | 1.092 |
| C10-H26 | 1.102 |
| C14-H27 | 1.081 |
| C15-H28 | 1.083 |

| angle | value (degrees) |
| --- | --- |
| N1-C2-C3 | 120.6 |
| N1-C2-C15 | 120.9 |
| C3-C2-C15 | 118.4 |
| C2-C3-C4 | 120.6 |
| C3-C4-C5 | 121.4 |
| C4-C5-C6 | 118.8 |
| C4-C5-C14 | 117.8 |
| C6-C5-C14 | 123.5 |
| C5-C6-C7 | 115.8 |
| C5-C6-C12 | 108.1 |
| C7-C6-C12 | 102.6 |
| C6-C7-C8 | 105.0 |
| C7-C8-C9 | 103.7 |
| C8-C9-C10 | 113.8 |